## Computed reaction enthalpies from bond strengths (gas phase, 298.15 K, bond dissociation enthalpies in kcal/mol, machine-learned potential, ±0.5 kcal/mol)

[O-][O+]=Cc1ccco1 + chlorine (ClCl) -> [O-][O+]=Cc1cc(Cl)co1 + hydrogen chloride (Cl)
Broken: C-H in [O-][O+]=Cc1ccco1 120.5, Cl-Cl in chlorine (ClCl) 57.8
Formed: C-Cl in [O-][O+]=Cc1cc(Cl)co1 100.2, H-Cl in hydrogen chloride (Cl) 103.0
ΔH = 178.3 - 203.2 = -24.9 kcal/mol

NC=CCCO + water (O) -> OC=CCCO + ammonia (N)
Broken: C-N in NC=CCCO 103.2, O-H in water (O) 118.6
Formed: C-O in OC=CCCO 111.4, N-H in ammonia (N) 107.2
ΔH = 221.8 - 218.6 = 3.2 kcal/mol